Vibrations (computed, gas phase, harmonic)

C=C[C@H](CC(=O)O)OC/C=C\C(C)(C)C, C12H20O3

Harmonic vibrations (cm^-1): 21, 27, 36, 49, 74, 85, 111, 165, 187, 196, 217, 236, 260, 269, 291, 298, 321, 355, 370, 382, 390, 425, 504, 529, 530, 611, 647, 653, 674, 691, 729, 757, 884, 905, 915, 948, 950, 954, 961, 968, 992, 1016, 1021, 1024, 1050, 1055, 1086, 1106, 1116, 1165, 1174, 1233, 1248, 1254, 1259, 1276, 1285, 1316, 1317, 1348, 1367, 1399, 1401, 1410, 1425, 1434, 1444, 1454, 1459, 1485, 1491, 1492, 1508, 1511, 1522, 1524, 1692, 1707, 1818, 2988, 3006, 3025, 3028, 3033, 3060, 3075, 3100, 3102, 3104, 3109, 3120, 3125, 3127, 3132, 3146, 3157, 3164, 3246, 3767
Zero-point energy: 190.2 kcal/mol
Entropy at 298.15 K (vibrations below 60 cm^-1 counted as 60): 558.6 J/(mol K)
Rotational constants (GHz): 1.112, 0.256, 0.229

CO[C@H]1S[C@](F)(Cl)NC[C@H]1C, C6H11ClFNOS

Harmonic vibrations (cm^-1): 64, 86, 111, 178, 209, 215, 220, 240, 266, 279, 305, 381, 403, 418, 441, 476, 548, 604, 639, 744, 767, 872, 882, 941, 973, 986, 1010, 1073, 1100, 1137, 1153, 1179, 1185, 1202, 1227, 1277, 1304, 1329, 1354, 1384, 1406, 1415, 1478, 1492, 1495, 1497, 1502, 1512, 1519, 2988, 3011, 3038, 3042, 3070, 3088, 3112, 3122, 3133, 3153, 3554
Zero-point energy: 109.8 kcal/mol
Entropy at 298.15 K (vibrations below 60 cm^-1 counted as 60): 445.2 J/(mol K)
Rotational constants (GHz): 1.341, 0.649, 0.541

CO[C@H]1S[C@@](F)(Cl)NC[C@H]1C, C6H11ClFNOS

Harmonic vibrations (cm^-1): 58, 105, 129, 170, 191, 203, 222, 238, 242, 285, 333, 374, 404, 410, 443, 475, 519, 614, 666, 751, 796, 861, 918, 939, 941, 973, 1002, 1056, 1111, 1130, 1147, 1185, 1197, 1214, 1223, 1270, 1302, 1353, 1357, 1385, 1408, 1414, 1477, 1491, 1499, 1501, 1506, 1513, 1520, 3012, 3014, 3038, 3070, 3071, 3082, 3112, 3120, 3127, 3152, 3561
Zero-point energy: 109.9 kcal/mol
Entropy at 298.15 K (vibrations below 60 cm^-1 counted as 60): 444.5 J/(mol K)
Rotational constants (GHz): 1.281, 0.666, 0.541

CO[C@H]1S[C@@](F)(Cl)NC[C@@H]1C, C6H11ClFNOS

Harmonic vibrations (cm^-1): 66, 76, 93, 155, 193, 208, 227, 244, 254, 280, 337, 382, 392, 421, 445, 477, 479, 556, 670, 731, 767, 881, 915, 940, 944, 966, 1026, 1079, 1105, 1136, 1166, 1186, 1189, 1215, 1237, 1245, 1298, 1328, 1352, 1401, 1409, 1418, 1484, 1490, 1501, 1502, 1512, 1515, 1516, 2994, 2997, 3017, 3036, 3067, 3085, 3100, 3108, 3146, 3156, 3532
Zero-point energy: 109.6 kcal/mol
Entropy at 298.15 K (vibrations below 60 cm^-1 counted as 60): 450.3 J/(mol K)
Rotational constants (GHz): 1.357, 0.608, 0.478